## Computed reaction enthalpies from bond strengths (isolated molecules, 298.15 K, bond dissociation enthalpies in kcal/mol, ±0.6 kcal/mol)

O=C(O)Cc1cc(=O)cco1 + ClCl → Cl + O=C(O)Cc1cc(=O)cc(Cl)o1
Broken: H-C in O=C(O)Cc1cc(=O)cco1 113.0, Cl-Cl in ClCl 57.8
Formed: H-Cl in Cl 103.0, C-Cl in O=C(O)Cc1cc(=O)cc(Cl)o1 95.2
ΔH = 170.8 - 198.2 = -27.4 kcal/mol